Calculated forces (±0.009 eV/Å), one bond to hydrogen stretched or pressed. Atoms in the order of the SMILES, hydrogens last

molecule	bond	relaxed length (Å)	length (Å)	force on H, away from its neighbour (eV/Å)	energy above the relaxed shape (eV)
C[C@H](C(=O)O)c1cccs1	C9–H18	1.077	1.293	-4.336	0.572
O=C(O)C/C(O)=C\[SiH3]	C7–H13	1.086	1.305	-4.053	0.541
C#C[C@H]1CN=NN1	C4–H11	1.084	1.301	-4.073	0.541
C=C[C@H](S/C=C\CCO)C(F)F	C7–H20	1.092	1.420	-4.360	0.974